# Reaction enthalpies from bond strengths, computed (isolated molecules, 298.15 K, bond dissociation enthalpies in kJ/mol, ±1.9 kJ/mol)

OCCC#CCCl + hydrogen fluoride (F) → OCCC#CCF + hydrogen chloride (Cl)
Broken: C-Cl in OCCC#CCCl 294.0, F-H in hydrogen fluoride (F) 570.3
Formed: C-F in OCCC#CCF 410.1, Cl-H in hydrogen chloride (Cl) 431.1
ΔH = 864.3 - 841.2 = 23.1 kJ/mol